**Deprotonation enthalpies, calculated (isolated molecules, 298.15 K, ±2 kJ/mol)**

**CC(=O)CCC#CC(N)=O**

| ion formed | atom | deprotonation enthalpy (kJ/mol) |
| --- | --- | --- |
| CC(=O)CCC#CC([NH-])=O | N | 1467.2 |
| [CH2-]C(=O)CCC#CC(N)=O | C | 1468.9 |
| CC(=O)[CH-]CC#CC(N)=O | C | 1490.6 |

**CC(=O)CCC#CCC(=O)O**

| ion formed | atom | deprotonation enthalpy (kJ/mol) |
| --- | --- | --- |
| CC(=O)CCC#CCC(=O)[O-] | O | 1399.3 |
| CC(=O)CCC#C[CH-]C(=O)O | C | 1451.3 |

**CC(=O)NC#CCC(N)=O**

| ion formed | atom | deprotonation enthalpy (kJ/mol) |
| --- | --- | --- |
| CC(=O)[N-]C#CCC(N)=O | N | 1383.0 |
| CC(=O)NC#C[CH-]C(N)=O | C | 1451.4 |
| CC(=O)NC#CCC([NH-])=O | N | 1476.3 |
| [CH2-]C(=O)NC#CCC(N)=O | C | 1483.2 |